# Bonds broken and formed, computed (gas phase, 298.15 K, bond dissociation enthalpies in kcal/mol, ±0.5 kcal/mol)

CC(C)CC=CCO + S -> OCC=CCS + CCC; broken C-C in CC(C)CC=CCO 73.6, S-H in S 90.9; formed C-S in OCC=CCS 60.5, C-H in CCC 98.4; ΔH 164.5 - 158.9 = 5.6 kcal/mol

NCC1CC1 + Cl -> ClC1CC1 + CN; broken C-C in NCC1CC1 91.5, Cl-H in Cl 103.0; formed C-Cl in ClC1CC1 91.7, C-H in CN 92.7; ΔH 194.5 - 184.4 = 10.1 kcal/mol

CSCNC(=O)NCNC(C)=O + F -> CC(=O)F + CSCNC(=O)NCN; broken C-N in CSCNC(=O)NCNC(C)=O 100.7, F-H in F 136.3; formed C-F in CC(=O)F 121.7, N-H in CSCNC(=O)NCN 102.9; ΔH 237.0 - 224.6 = 12.4 kcal/mol